## Bonds broken and formed, calculated (isolated molecules, 298.15 K, bond dissociation enthalpies in kJ/mol, ±2 kJ/mol)

CS(=O)(=O)CC(=O)OCCl + hydrogen bromide, Br -> CS(=O)(=O)CC(=O)OCBr + hydrogen chloride, Cl
Broken: C-Cl in CS(=O)(=O)CC(=O)OCCl 344.8, Br-H in hydrogen bromide, Br 364.7
Formed: C-Br in CS(=O)(=O)CC(=O)OCBr 284.4, Cl-H in hydrogen chloride, Cl 431.1
ΔH = 709.5 - 715.5 = -6.0 kJ/mol